Computed conformers of NN[C@H]1[C@H](Nc2conc2C(N)=O)CC[C@@H]1S(N)(=O)=O (gas phase, atoms numbered as in the SMILES, hydrogens last, machine-learned potential, ±0.4 kJ/mol)

| conformer | shape | ΔE (kJ/mol) |
| --- | --- | --- |
| 1 | H21-N1-N2-C3 89°; N1-N2-C3-C4 -53°; C3-C4-N5-C6 -47°; C4-N5-C6-C7 -27°; N9-C10-C11-N12 -7°; hydrogen bond N5-H···O13 2.07 Å | 0.0 |
| 2 | H21-N1-N2-C3 98°; N1-N2-C3-C4 -53°; C3-C4-N5-C6 -74°; C4-N5-C6-C7 23°; N9-C10-C11-N12 4°; hydrogen bond N5-H···O13 2.10 Å | 2.7 |
| 3 | H21-N1-N2-C3 -90°; N1-N2-C3-C4 180°; C3-C4-N5-C6 75°; C4-N5-C6-C7 -18°; N9-C10-C11-N12 -9°; hydrogen bond N1-H···O20 2.13 Å; hydrogen bond N5-H···O13 2.20 Å | 3.0 |
| 4 | H21-N1-N2-C3 -25°; N1-N2-C3-C4 167°; C3-C4-N5-C6 168°; C4-N5-C6-C7 -24°; N9-C10-C11-N12 -6°; hydrogen bond N5-H···O13 2.16 Å | 4.2 |
| 5 | H21-N1-N2-C3 -92°; N1-N2-C3-C4 170°; C3-C4-N5-C6 164°; C4-N5-C6-C7 22°; N9-C10-C11-N12 7°; hydrogen bond N1-H···O20 2.13 Å; hydrogen bond N5-H···O13 2.20 Å | 4.9 |